# Isomers of C3H7NS2, calculated (isolated molecules, 298.15 K, ±0.16 kcal/mol)

isomer: enthalpy above the lowest of these (kcal/mol)
SC/C=N/CS: 0.0
SC/C=N\CS: 3.8